Distorted molecules, calculated positions (Å) and forces (eV/Å, ±0.009). Atoms in the order of the SMILES, hydrogens last

# CC(C)(C)c1ncccc1C(F)F

Energy above the relaxed shape: 7.703 eV

26
positions, forces
C 0.409 -0.776 -2.311 1.576 0.686 -2.657
C 0.408 0.182 -1.152 -1.962 3.995 0.346
C -0.704 1.349 -1.464 -0.322 -3.709 -4.534
C 1.818 0.928 -0.987 -2.390 -1.721 2.371
C -0.083 -0.481 0.129 3.483 -5.147 1.217
N 0.122 -1.970 -0.178 -4.064 2.587 6.598
C -0.422 -2.705 1.053 2.177 9.692 0.723
C -0.659 -2.028 2.395 -0.198 -5.905 -5.494
C -0.663 -0.709 2.470 -4.860 -3.982 13.122
C -0.187 -0.015 1.633 2.250 9.897 -17.340
C -0.388 1.550 1.727 -2.118 -2.646 -8.371
F 0.203 1.709 2.762 2.412 3.856 8.799
F -1.859 1.985 1.612 3.606 -0.932 1.001
H 0.859 -0.138 -3.115 -0.842 -0.252 0.040
H -0.465 -1.303 -2.748 0.032 0.863 0.964
H 1.177 -1.530 -2.297 0.253 -0.433 0.796
H -1.691 0.799 -1.648 1.058 0.824 0.755
H -0.806 2.112 -0.804 -0.235 1.867 2.150
H -0.563 1.816 -2.508 0.406 -0.660 1.468
H 2.404 0.108 -0.668 1.527 -0.619 -0.160
H 2.219 1.525 -1.749 0.172 0.337 -1.501
H 1.766 1.541 -0.087 -0.113 0.209 -0.089
H -0.395 -3.655 0.907 -0.121 -5.942 -0.441
H -1.084 -2.671 3.092 -0.465 -0.816 1.376
H -0.994 -0.175 3.473 0.593 -1.364 -1.867
H 0.208 2.129 0.929 -1.854 -0.684 0.729

# C=CC[C@@H]1O[C@@H]1c1ccncc1

Energy above the relaxed shape: 0.708 eV

23
positions, forces
C 1.647 -3.114 0.749 -0.035 0.011 0.035
C 1.046 -1.949 0.514 0.011 -0.029 0.008
C 1.322 -1.081 -0.676 0.011 0.012 -0.017
C 0.116 -1.014 -1.572 0.005 -0.040 -0.013
O 0.002 0.105 -2.454 -0.014 -0.014 0.000
C -0.951 -0.015 -1.399 0.065 0.050 -0.029
C -0.913 1.006 -0.323 0.049 0.359 0.342
C -0.012 2.064 -0.338 1.064 2.143 1.000
C 0.057 3.070 0.718 -7.407 -8.939 -0.123
N -0.857 2.890 1.758 1.622 1.292 -0.736
C -1.725 1.874 1.756 0.552 0.282 -0.443
C -1.797 0.921 0.749 0.017 -0.036 -0.054
H 1.405 -3.706 1.620 0.007 0.011 -0.021
H 2.403 -3.500 0.078 0.019 -0.008 -0.016
H 0.292 -1.588 1.206 -0.004 0.006 0.001
H 1.580 -0.072 -0.356 0.001 0.000 -0.002
H 2.166 -1.477 -1.243 -0.011 0.002 0.010
H -0.172 -1.958 -2.026 0.001 0.013 0.004
H -1.946 -0.291 -1.730 -0.007 0.004 0.008
H 0.680 2.178 -1.161 -0.043 -0.194 -0.160
H 0.665 3.803 0.724 4.073 5.039 0.195
H -2.398 1.823 2.602 0.033 0.048 0.016
H -2.529 0.127 0.805 -0.010 -0.018 -0.006